Conformers of O/N=C\[C@](O)(F)Cc1cnccn1 (computed, gas phase, atoms numbered as in the SMILES, hydrogens last, ±0.1 kcal/mol):

conformer: shape, energy above the lowest (kcal/mol)
1: H14-O1-N2-C3 -179°; N2-C3-C4-O5 175°; C3-C4-O5-H16 165°; C3-C4-C7-C8 175°; C4-C7-C8-C9 -129°; hydrogen bond O5-H···N13 1.92 Å, 0.00
2: H14-O1-N2-C3 179°; N2-C3-C4-O5 -68°; C3-C4-O5-H16 164°; C3-C4-C7-C8 172°; C4-C7-C8-C9 -129°; hydrogen bond O5-H···N13 1.91 Å, 0.49
3: H14-O1-N2-C3 -178°; N2-C3-C4-O5 45°; C3-C4-O5-H16 -45°; C3-C4-C7-C8 -60°; C4-C7-C8-C9 -86°; hydrogen bond O5-H···O1 1.90 Å, 0.61
4: H14-O1-N2-C3 -178°; N2-C3-C4-O5 46°; C3-C4-O5-H16 -46°; C3-C4-C7-C8 62°; C4-C7-C8-C9 91°; hydrogen bond O5-H···O1 1.91 Å, 0.91